Isomers, computed (gas phase, 298.15 K)

C18H21F2NO3 (±0.3 kcal/mol)

isomer: relative enthalpy (kcal/mol)
COC(=O)[C@H]1CC[C@H](/C=N/c2ccc(C(F)F)c3c2CCO3)CC1: 0.0
COC(=O)[C@H]1CC[C@H](/C=N\c2ccc(C(F)F)c3c2CCO3)CC1: 2.2
COC(=O)[C@H]1CC[C@@H](/C=N\c2ccc(C(F)F)c3c2CCO3)CC1: 3.9
COC(=O)[C@H]1CC[C@@H](/C=N/c2ccc(C(F)F)c3c2CCO3)CC1: 0.4

C14H12FNS (±0.7 kcal/mol)

Nc1ccc(CC(=S)c2ccc(F)cc2)cc1: 1.9
Nc1ccc(C(=S)Cc2ccc(F)cc2)cc1: 0.0

C9H12N2O2S (±0.6 kcal/mol)

C=Cc1cccc(S(=O)(=O)NCN)c1: 39.5
O=S(=O)(c1ncc[nH]1)[C@@H]1C[C@H]2C[C@H]2C1: 48.3
NS(=O)(=O)c1ccc2c(c1)CCCN2: 16.5
O=S(=O)(Nc1cccnc1)C1CCC1: 45.5
O=S(=O)(N[C@@H]1CCN1)c1ccccc1: 48.1
CS(=O)(=O)c1cc(N)nc(C2CC2)c1: 37.4
C[C@@H]1CNc2ccc(S(N)(=O)=O)cc21: 18.9
C=C(c1nccc(CC)n1)S(C)(=O)=O: 38.0
C[C@@H]1CC[C@@H](OC(=O)c2ncns2)C1: 14.8
O=[N+]([O-])[C@@H](Cc1cnsc1)C1CCC1: 99.0
C=CCNS(=O)(=O)c1cccc(N)c1: 38.2
CSc1nc(C(=O)O)cc(C(C)C)n1: 0.0

C6H11N5 (±0.5 kcal/mol)

Cc1ccnc(NNCN)n1: 0.0
NN[C@@H]1CCCc2nn[nH]c21: 23.9
CN(C)c1cc(NN)ncn1: 4.1
CNCc1nnnc(C)c1N: 22.6

C16H13ClS (±0.3 kcal/mol)

Clc1ccc(/C=C/C=C/C=C/c2cccs2)cc1: 0.0
Clc1ccc(/C=C/C=C\C=C/c2cccs2)cc1: 3.9
Clc1ccc(/C=C/C=C/C=C\c2cccs2)cc1: 2.1
Clc1ccc(/C=C/C=C\C=C\c2cccs2)cc1: 1.4

C14H12O2 (±0.3 kcal/mol)

C#C/C(=C/C=C)C(=O)c1ccc(OC)cc1: 1.7
C#C/C(=C\C=C)C(=O)c1ccc(OC)cc1: 0.0

C6H9NO4 (±0.2 kcal/mol)

NC(=O)[C@@H]1C[C@H](CO)OC1=O: 0.0
NC(=O)[C@@H]1C[C@@H](CO)OC1=O: 1.4

C9H12FN3O3S (±0.7 kcal/mol)

C[C@@H](O)[C@@H](F)n1nnc2c1[C@H](C(=O)O)SCC2: 0.0
CCO[C@@]1(NC(=O)c2conn2)C[C@H](F)CS1: 30.9
CC(=O)CN(C#N)S(=O)(=O)[C@@H]1CN[C@@H]2C[C@]12F: 49.6